# Bonds broken and formed (calculated, gas phase, 298.15 K, bond dissociation enthalpies in kJ/mol, ±2 kJ/mol)

COC(=O)CCCBr + C → COC(=O)C(C)CCBr + [H][H]; broken C-H in COC(=O)CCCBr 399, C-H in C 438; formed C-C in COC(=O)C(C)CCBr 352, H-H in [H][H] 435; ΔH 837 - 787 = 50 kJ/mol

COCC(Br)CCN + ClCl → NCCCl + COCC(Cl)Br; broken C-C in COCC(Br)CCN 383, Cl-Cl in ClCl 242; formed C-Cl in NCCCl 360, C-Cl in COCC(Cl)Br 336; ΔH 625 - 696 = -71 kJ/mol

COCCC(Br)CCO + F → OCCC(F)Br + CCOC; broken C-C in COCCC(Br)CCO 375, F-H in F 570; formed C-F in OCCC(F)Br 470, C-H in CCOC 429; ΔH 945 - 899 = 46 kJ/mol

COCCC(C)Br + F → CC(Br)CCF + CO; broken C-O in COCCC(C)Br 364, F-H in F 570; formed C-F in CC(Br)CCF 474, O-H in CO 438; ΔH 934 - 912 = 22 kJ/mol